Bond lengths and angles, calculated (isolated molecules, atoms numbered as in the SMILES, hydrogens last)

CP(C)[SiH2]OC[Si](C)(C)C:

bond: length (Å)
C1-P2: 1.852
P2-C3: 1.851
P2-Si4: 2.225
Si4-O5: 1.643
O5-C6: 1.439
C6-Si7: 1.887
Si7-C8: 1.868
Si7-C9: 1.864
Si7-C10: 1.864
C1-H11: 1.089
C1-H12: 1.090
C1-H13: 1.089
C3-H14: 1.089
C3-H15: 1.090
C3-H16: 1.089
Si4-H17: 1.482
Si4-H18: 1.482
C6-H19: 1.097
C6-H20: 1.096
C8-H21: 1.091
C8-H22: 1.091
C8-H23: 1.091
C9-H24: 1.091
C9-H25: 1.091
C9-H26: 1.091
C10-H27: 1.091
C10-H28: 1.091
C10-H29: 1.091

angle: value (degrees)
C1-P2-C3: 99.6
C1-P2-Si4: 97.9
C3-P2-Si4: 98.0
P2-Si4-O5: 109.0
Si4-O5-C6: 120.2
O5-C6-Si7: 107.9
C6-Si7-C8: 108.2
C6-Si7-C9: 108.1
C6-Si7-C10: 108.2
C8-Si7-C9: 110.9
C8-Si7-C10: 111.0
C9-Si7-C10: 110.4

CN(C)[C@H]1CSC[C@H]1C[C@H](S)[C@@]1(N)CC[C@@H](Cl)[C@@H]1N:

bond: length (Å)
C1-N2: 1.455
N2-C3: 1.454
N2-C4: 1.457
C4-C5: 1.531
C5-S6: 1.820
S6-C7: 1.824
C7-C8: 1.525
C8-C9: 1.527
C9-C10: 1.528
C10-S11: 1.828
C10-C12: 1.537
C12-N13: 1.463
C12-C14: 1.551
C14-C15: 1.524
C15-C16: 1.516
C16-Cl17: 1.803
C16-C18: 1.531
C18-N19: 1.460
C8-C4: 1.536
C18-C12: 1.573
C1-H20: 1.088
C1-H21: 1.102
C1-H22: 1.089
C3-H23: 1.087
C3-H24: 1.088
C3-H25: 1.102
C4-H26: 1.106
C5-H27: 1.086
C5-H28: 1.090
C7-H29: 1.089
C7-H30: 1.089
C8-H31: 1.092
C9-H32: 1.089
C9-H33: 1.092
C10-H34: 1.093
S11-H35: 1.339
N13-H36: 1.013
N13-H37: 1.013
C14-H38: 1.088
C14-H39: 1.091
C15-H40: 1.087
C15-H41: 1.092
C16-H42: 1.086
C18-H43: 1.093
N19-H44: 1.013
N19-H45: 1.012

angle: value (degrees)
C1-N2-C3: 109.2
C1-N2-C4: 110.8
C3-N2-C4: 111.1
N2-C4-C5: 111.8
N2-C4-C8: 113.6
C5-C4-C8: 106.0
C4-C5-S6: 106.6
C5-S6-C7: 93.7
S6-C7-C8: 105.9
C7-C8-C9: 111.8
C7-C8-C4: 104.1
C9-C8-C4: 112.0
C8-C9-C10: 112.6
C9-C10-S11: 110.7

CN(C)[C@H]1CSC[C@@H]1C[C@H](S)[C@@]1(N)CC[C@H](Cl)[C@H]1N:

bond: length (Å)
C1-N2: 1.454
N2-C3: 1.456
N2-C4: 1.460
C4-C5: 1.533
C5-S6: 1.818
S6-C7: 1.826
C7-C8: 1.524
C8-C9: 1.528
C9-C10: 1.530
C10-S11: 1.832
C10-C12: 1.533
C12-N13: 1.462
C12-C14: 1.538
C14-C15: 1.532
C15-C16: 1.540
C16-Cl17: 1.801
C16-C18: 1.541
C18-N19: 1.461
C8-C4: 1.532
C18-C12: 1.546
C1-H20: 1.089
C1-H21: 1.098
C1-H22: 1.090
C3-H23: 1.097
C3-H24: 1.090
C3-H25: 1.088
C4-H26: 1.096
C5-H27: 1.089
C5-H28: 1.088
C7-H29: 1.090
C7-H30: 1.087
C8-H31: 1.093
C9-H32: 1.093
C9-H33: 1.092
C10-H34: 1.086
S11-H35: 1.337
N13-H36: 1.012
N13-H37: 1.013
C14-H38: 1.091
C14-H39: 1.089
C15-H40: 1.088
C15-H41: 1.088
C16-H42: 1.085
C18-H43: 1.093
N19-H44: 1.019
N19-H45: 1.012

angle: value (degrees)
C1-N2-C3: 109.9
C1-N2-C4: 112.0
C3-N2-C4: 114.7
N2-C4-C5: 116.2
N2-C4-C8: 114.1
C5-C4-C8: 106.1
C4-C5-S6: 105.4
C5-S6-C7: 93.9
S6-C7-C8: 107.0
C7-C8-C9: 111.2
C7-C8-C4: 104.4
C9-C8-C4: 114.0
C8-C9-C10: 114.8
C9-C10-S11: 106.4

COC(=O)[C@H]1C[C@H](Cl)CCC1=O:

bond: length (Å)
C1-O2: 1.433
O2-C3: 1.336
C3=O4: 1.204
C3-C5: 1.508
C5-C6: 1.531
C6-C7: 1.518
C7-Cl8: 1.804
C7-C9: 1.519
C9-C10: 1.530
C10-C11: 1.508
C11=O12: 1.209
C11-C5: 1.526
C1-H13: 1.086
C1-H14: 1.087
C1-H15: 1.083
C5-H16: 1.092
C6-H17: 1.092
C6-H18: 1.088
C7-H19: 1.087
C9-H20: 1.093
C9-H21: 1.089
C10-H22: 1.092
C10-H23: 1.087

angle: value (degrees)
C1-O2-C3: 114.4
O2-C3-O4: 124.3
O2-C3-C5: 111.0
O4-C3-C5: 124.7
C3-C5-C6: 111.5
C3-C5-C11: 109.6
C6-C5-C11: 109.8
C5-C6-C7: 112.2
C6-C7-Cl8: 109.9
C6-C7-C9: 112.0
Cl8-C7-C9: 109.8
C7-C9-C10: 112.2
C9-C10-C11: 110.6
C10-C11-O12: 123.3

CP(C)c1cc(CC#N)no1:

bond: length (Å)
C1-P2: 1.837
P2-C3: 1.837
P2-C4: 1.819
C4:C5: 1.359
C5:C6: 1.420
C6-C7: 1.498
C7-C8: 1.464
C8#N9: 1.155
C6:N10: 1.308
N10:O11: 1.388
O11:C4: 1.355
C1-H12: 1.089
C1-H13: 1.089
C1-H14: 1.089
C3-H15: 1.089
C3-H16: 1.090
C3-H17: 1.088
C5-H18: 1.075
C7-H19: 1.090
C7-H20: 1.088

angle: value (degrees)
C1-P2-C3: 99.5
C1-P2-C4: 98.7
C3-P2-C4: 98.7
P2-C4-C5: 131.0
P2-C4-O11: 119.9
C5-C4-O11: 109.1
C4-C5-C6: 104.0
C5-C6-C7: 129.2
C5-C6-N10: 111.8
C7-C6-N10: 118.9
C6-C7-C8: 111.8
C7-C8-N9: 178.9
C6-N10-O11: 105.7
N10-O11-C4: 109.4

CC(=O)N[C@H](Cl)CCc1ccc([N+](=O)[O-])cc1:

bond: length (Å)
C1-C2: 1.505
C2=O3: 1.215
C2-N4: 1.370
N4-C5: 1.419
C5-Cl6: 1.815
C5-C7: 1.519
C7-C8: 1.535
C8-C9: 1.505
C9:C10: 1.394
C10:C11: 1.389
C11:C12: 1.385
C12-N13: 1.467
N13=O14: 1.223
N13-O15: 1.222
C12:C16: 1.388
C16:C17: 1.387
C17:C9: 1.397
C1-H18: 1.088
C1-H19: 1.086
C1-H20: 1.089
N4-H21: 1.005
C5-H22: 1.086
C7-H23: 1.089
C7-H24: 1.093
C8-H25: 1.091
C8-H26: 1.091
C10-H27: 1.081
C11-H28: 1.079
C16-H29: 1.079
C17-H30: 1.083

angle: value (degrees)
C1-C2-O3: 122.9
C1-C2-N4: 115.0
O3-C2-N4: 122.1
C2-N4-C5: 122.3
N4-C5-Cl6: 110.1
N4-C5-C7: 113.4
Cl6-C5-C7: 108.5
C5-C7-C8: 113.0
C7-C8-C9: 114.6
C8-C9-C10: 120.8
C8-C9-C17: 120.3
C10-C9-C17: 118.9
C9-C10-C11: 121.0
C10-C11-C12: 118.5